Proton affinities, computed (gas phase, 298.15 K, ±2 kJ/mol):

**CC(C)C(N)(O)C1CC1**

ion formed              atom  proton affinity (kJ/mol)
CC(C)C([NH3+])(O)C1CC1  N     933

**CC(C)C1(C)CCCN1**

ion formed            atom  proton affinity (kJ/mol)
CC(C)C1(C)CCC[NH2+]1  N     977

**CC(C)C1(C)CS1**

ion formed         atom  proton affinity (kJ/mol)
CC(C)C1(C)C[SH+]1  S     852

**CC(C)C1(F)CCCO1**

ion formed           atom  proton affinity (kJ/mol)
CC(C)C1(F)CCC[OH+]1  O     812